# Geometry, calculated (isolated molecules, Å, at the energy minimum)

20
C8H7FN2O2
H 2.917 1.494 -0.111
H -2.731 -0.071 -2.747
C -3.003 -0.574 -0.689
C -2.245 -0.286 -1.807
N 2.934 1.738 2.004
F -4.341 -0.583 -0.799
O 2.527 1.368 3.084
C 1.252 -0.561 -0.353
H 1.692 -0.099 -1.243
N 1.680 0.089 0.879
O 3.720 2.657 1.795
C -0.252 -0.548 -0.459
H -3.065 -1.061 1.390
H -0.581 -1.032 1.605
C -1.048 -0.834 0.650
C -0.859 -0.270 -1.679
C 2.473 1.046 0.774
C -2.432 -0.847 0.542
H -0.250 -0.036 -2.542
H 1.612 -1.589 -0.294

Structure: O=[N+]([O-])/C=N/Cc1ccc(F)cc1

20
C8H7FN2O2
C -2.347 0.440 -1.523
C 1.697 0.102 -0.694
C 2.427 -1.484 0.924
C 2.637 -0.831 -0.278
O -4.441 0.719 -0.626
O -2.839 0.244 0.769
H 3.519 -1.050 -0.861
H 1.839 0.624 -1.630
N -1.164 0.837 -1.541
H 0.067 2.268 -0.762
H 1.197 -1.778 2.645
H -0.497 -0.117 1.873
C 1.319 -1.244 1.714
C 0.568 0.371 0.079
C 0.384 -0.311 1.278
H -1.101 1.668 0.429
C -0.447 1.382 -0.391
N -3.279 0.468 -0.348
F 3.335 -2.383 1.337
H -2.873 0.073 -2.394

Structure: O=[N+]([O-])/C=N\Cc1ccc(F)cc1

14
C2H5BN2O4
H 0.087 -0.974 2.379
B 1.021 0.910 -1.467
O -1.922 0.390 2.192
C -0.363 -1.152 1.407
O 2.280 0.416 -1.522
N 0.453 -0.559 0.387
C 0.008 0.353 -0.389
N -1.751 -0.582 1.472
H -1.016 0.729 -0.317
O -2.593 -1.083 0.742
H 1.278 2.149 -2.931
H 2.398 -0.260 -0.847
H -0.476 -2.213 1.208
O 0.596 1.876 -2.314

Structure: O=[N+]([O-])C/N=C/B(O)O

14
C2H5BN2O4
N -0.686 1.631 -0.496
H 2.563 -0.056 0.604
H 1.188 -2.020 -1.718
C -0.542 -1.281 0.139
N -1.486 -0.488 0.488
C -1.149 0.889 0.744
O 1.711 -1.521 -1.091
O -0.024 1.030 -1.328
O 1.638 -0.182 0.831
H -2.020 1.441 1.072
H -0.324 1.005 1.445
H -0.880 -2.303 -0.048
O -0.984 2.809 -0.554
B 0.995 -0.953 -0.085

Structure: O=[N+]([O-])C/N=C\B(O)O

17
C5H8N2O2
N 1.769 0.271 0.165
H -0.918 -1.424 2.331
C -0.629 -0.363 0.397
C 1.416 1.541 -0.394
H 2.251 2.230 -0.340
C 0.827 -0.524 0.496
O 0.619 0.415 -2.300
C -1.456 -0.962 1.518
H -0.872 -2.549 0.092
H -1.016 0.523 -0.079
N 1.097 1.449 -1.874
H 0.529 2.006 0.041
H -2.297 -1.550 -0.448
O 1.307 2.460 -2.524
H -2.344 -0.419 1.805
H 1.146 -1.474 0.926
C -1.430 -1.630 0.189

Structure: O=[N+]([O-])C/N=C\C1CC1

17
C4H8N2O3
N 0.066 0.211 -0.622
H 0.199 2.264 -1.189
C -0.876 0.496 0.182
H 0.415 1.063 -2.493
O 2.649 1.992 -2.142
H -1.278 1.513 0.249
N 2.068 1.362 -1.274
C -1.460 -0.539 1.085
O 2.577 0.852 -0.295
C 0.570 1.266 -1.437
H 1.080 -1.206 0.809
H -1.444 -0.146 2.105
H -2.513 -0.677 0.822
O 0.620 -1.742 1.463
H -0.763 -2.268 0.013
H -1.196 -2.575 1.696
C -0.716 -1.864 1.027

Structure: O=[N+]([O-])C/N=C/CCO